Reaction energies (computed, gas phase, 298.15 K, from a machine-learned potential, ±0.7 kcal/mol):

reaction: type | reaction enthalpy (kcal/mol) | Gibbs energy of reaction (kcal/mol) | log10 K
CC(C)(C)CC(=O)C(=O)CCN + methane (C) = CC(=O)CCN + CC(C)(C)CC=O: exchange of groups with methane | 4.4 | 1.2 | -0.9
CC(C)(C)CC(=O)C(=O)CCN + hydrogen cyanide (C#N) = CC(C)(C)CC(O)(C#N)C(=O)CCN: addition of hydrogen cyanide to the carbonyl group | -11.4 | 0.0 | -0.0
Fc1ccc(C(F)Cc2ccccc2)cc1 + methane (C) = Cc1ccc(F)cc1 + FCCc1ccccc1: exchange of groups with methane | 6.5 | 2.6 | -1.9
Fc1ccc(C(F)Cc2ccccc2)cc1 + chlorine (ClCl) = Fc1ccc(C(F)(Cl)Cc2ccccc2)cc1 + hydrogen chloride (Cl): chlorination of a saturated carbon | -31.0 | -30.0 | 22.0
NCCOS(=O)(=O)O + water (O) = ethanolamine (NCCO) + O=S(=O)(O)O: hydrolysis of the sulfonate or sulfate | 11.3 | 8.9 | -6.5
NCCOS(=O)(=O)O + chlorine (ClCl) = NC(Cl)COS(=O)(=O)O + hydrogen chloride (Cl): chlorination of a saturated carbon | -28.9 | -28.5 | 20.9
C=CC(C=O)NC=COC + water (O) = C=CC(NC=COC)C(O)O: hydration of the carbonyl group | -10.2 | 2.0 | -1.4
C=CC(C=O)NC=COC + bromine (BrBr) = C=CC(C=O)NC(Br)C(Br)OC: addition of bromine to the C=C bond | -32.0 | -19.5 | 14.3
C=CCC(O)=Cc1ccncc1 + chlorine (ClCl) = C=CCC(O)=Cc1ccncc1Cl + hydrogen chloride (Cl): chlorination of the aromatic ring | -28.8 | -28.1 | 20.6
C=CCC(O)=Cc1ccncc1 + hydrogen ([H][H]) = CCCC(O)=Cc1ccncc1: hydrogenation of the C=C bond | -29.9 | -21.2 | 15.6
CC(=O)CCC(Cc1ccccc1)NC(C)=O + nitric acid (O[N+](=O)[O-]) = CC(=O)CCC(Cc1ccccc1[N+](=O)[O-])NC(C)=O + water (O): nitration of the aromatic ring with nitric acid | -29.3 | -26.2 | 19.2
CC(=O)CCC(Cc1ccccc1)NC(C)=O + hydroxylamine (NO) = CC(=O)NC(CCC(C)=NO)Cc1ccccc1 + water (O): oxime formation | -9.2 | -6.6 | 4.8
COCCCCC(C)=O + methanol (CO) = COCCCCC(C)(O)OC: addition of methanol to the carbonyl group | -7.5 | 5.8 | -4.3
COCCCCC(C)=O + methane (C) = CCCC(C)=O + CCOC: exchange of groups with methane | 3.0 | 0.8 | -0.6
COC(=O)c1cccc(C=O)n1 + hydrogen ([H][H]) = COC(=O)c1cccc(CO)n1: hydrogenation of the C=O bond | -18.0 | -9.5 | 6.9
COC(=O)c1cccc(C=O)n1 + water (O) = COC(=O)c1cccc(C(O)O)n1: hydration of the carbonyl group | -6.5 | 5.0 | -3.6
O=CC1CCNC1Cc1ncc[nH]1 + chlorine (ClCl) = O=CC1(Cl)CCNC1Cc1ncc[nH]1 + hydrogen chloride (Cl): chlorination of a saturated carbon | -29.2 | -29.0 | 21.2
O=CC1CCNC1Cc1ncc[nH]1 + hydrogen cyanide (C#N) = N#CC(O)C1CCNC1Cc1ncc[nH]1: addition of hydrogen cyanide to the carbonyl group | -14.9 | -3.2 | 2.4
NC(=O)c1ccccc1C(=O)O + methanol (CO) = COC(=O)c1ccccc1C(N)=O + water (O): esterification with methanol | -4.9 | -3.8 | 2.8
NC(=O)c1ccccc1C(=O)O + water (O) = ammonia (N) + O=C(O)c1ccccc1C(=O)O: hydrolysis of the C(=O)-N bond | 2.8 | 2.5 | -1.8
O=C1OC(CO)CC1C1CC1 + chlorine (ClCl) = O=C1OC(CO)CC1(Cl)C1CC1 + hydrogen chloride (Cl): chlorination of a saturated carbon | -29.2 | -27.9 | 20.5
O=C1OC(CO)CC1C1CC1 + hydrogen ([H][H]) = CCCC1CC(CO)OC1=O: opening of the three-membered ring with hydrogen | -36.1 | -28.2 | 20.7
CC(=O)Nc1cnc(S)cn1 + water (O) = acetic acid (CC(=O)O) + Nc1cnc(S)cn1: hydrolysis of the C(=O)-N bond | 1.2 | -0.2 | 0.2
CC(=O)Nc1cnc(S)cn1 + chlorine (ClCl) = CC(=O)Nc1cnc(S)c(Cl)n1 + hydrogen chloride (Cl): chlorination of the aromatic ring | -30.1 | -29.3 | 21.4